Bond dissociation enthalpy by substituent, calculated (isolated molecules, 298.15 K, ±2 kJ/mol)

substituent: molecule; product; bond dissociation enthalpy (kJ/mol)
H: OCCCBr; OC[CH]CBr + [H]; 403.6
tert-butyl: CC(C)(C)C(Br)CCO; CC(C)(C)C(Br)[CH]CO + [H]; 403.7
ethyl: CCC(Br)CCO; CCC(Br)[CH]CO + [H]; 404.4
4-methoxyphenyl: COc1ccc(C(Br)CCO)cc1; COc1ccc(C(Br)[CH]CO)cc1 + [H]; 406.9
methyl: CC(Br)CCO; CC(Br)[CH]CO + [H]; 408.4
fluoromethyl: OCCC(Br)CF; OC[CH]C(Br)CF + [H]; 412.8
acetamido: CC(=O)NC(Br)CCO; CC(=O)NC(Br)[CH]CO + [H]; 420.9